**Conformers (calculated, gas phase, atoms numbered as in the SMILES, hydrogens last, ±0.4 kJ/mol)**

**CC(C)(C)O[C@H]1C[C@H](N)N[C@]1(OC(F)(F)F)C(F)F**

conformer	shape	energy above the lowest (kJ/mol)
1	C1-C2-O5-C6 -63°; C2-O5-C6-C7 126°; C7-C8-N9-H33 -171°; N10-C11-O12-C13 30°; C11-O12-C13-F14 47°	0.00
2	C1-C2-O5-C6 -63°; C2-O5-C6-C7 126°; C7-C8-N9-H33 -59°; N10-C11-O12-C13 9°; C11-O12-C13-F14 -69°	1.92
3	C1-C2-O5-C6 -55°; C2-O5-C6-C7 109°; C7-C8-N9-H33 -160°; N10-C11-O12-C13 169°; C11-O12-C13-F14 155°	7.46
4	C1-C2-O5-C6 -63°; C2-O5-C6-C7 125°; C7-C8-N9-H33 -36°; N10-C11-O12-C13 -70°; C11-O12-C13-F14 37°	12.27

**CC(C)(C)O[C@H]1C[C@H](N)N[C@@]1(OC(F)(F)F)C(F)F**

conformer	shape	energy above the lowest (kJ/mol)
1	C1-C2-O5-C6 -58°; C2-O5-C6-C7 111°; C7-C8-N9-H33 -63°; N10-C11-O12-C13 -27°; C11-O12-C13-F14 -50°	0.00
2	C1-C2-O5-C6 -175°; C2-O5-C6-C7 106°; C7-C8-N9-H33 81°; N10-C11-O12-C13 15°; C11-O12-C13-F14 48°	1.73
3	C1-C2-O5-C6 67°; C2-O5-C6-C7 108°; C7-C8-N9-H33 64°; N10-C11-O12-C13 -28°; C11-O12-C13-F14 71°	7.43
4	C1-C2-O5-C6 -174°; C2-O5-C6-C7 107°; C7-C8-N9-H33 -67°; N10-C11-O12-C13 64°; C11-O12-C13-F14 -158°	9.11
5	C1-C2-O5-C6 66°; C2-O5-C6-C7 106°; C7-C8-N9-H33 -67°; N10-C11-O12-C13 171°; C11-O12-C13-F14 -79°	15.84

**CC(C)(C)O[C@H]1C[C@@H](N)N[C@]1(OC(F)(F)F)C(F)F**

conformer	shape	energy above the lowest (kJ/mol)
1	C1-C2-O5-C6 -77°; C2-O5-C6-C7 78°; C7-C8-N9-H33 -175°; N10-C11-O12-C13 30°; C11-O12-C13-F14 166°	0.00
2	C1-C2-O5-C6 -56°; C2-O5-C6-C7 107°; C7-C8-N9-H33 63°; N10-C11-O12-C13 -148°; C11-O12-C13-F14 72°	4.64
3	C1-C2-O5-C6 68°; C2-O5-C6-C7 107°; C7-C8-N9-H33 -75°; N10-C11-O12-C13 169°; C11-O12-C13-F14 35°	5.18
4	C1-C2-O5-C6 -56°; C2-O5-C6-C7 105°; C7-C8-N9-H33 -80°; N10-C11-O12-C13 -73°; C11-O12-C13-F14 38°	5.77
5	C1-C2-O5-C6 -55°; C2-O5-C6-C7 103°; C7-C8-N9-H33 -154°; N10-C11-O12-C13 -70°; C11-O12-C13-F14 -80°	9.03